## Deprotonation enthalpies (computed, gas phase, 298.15 K, ±0.5 kcal/mol)

### C=CNC(C=C)S(C)=O

ion formed,atom,deprotonation enthalpy (kcal/mol)
C=C[N-]C(C=C)S(C)=O,N,352.9
C=CN[C-](C=C)S(C)=O,C,356.2
C=CNC(C=C)S([CH2-])=O,C,367.8

### C=CNC(C=C)[N+](=O)[O-]

ion formed,atom,deprotonation enthalpy (kcal/mol)
C=CN[C-](C=C)[N+](=O)[O-],C,339.7

### C=CNC(C=C)c1ccc(C)cc1

ion formed,atom,deprotonation enthalpy (kcal/mol)
C=C[N-]C(C=C)c1ccc(C)cc1,N,364.2

### C=CNC(C=C)c1ccc([N+](=O)[O-])cc1

ion formed,atom,deprotonation enthalpy (kcal/mol)
C=C[N-]C(C=C)c1ccc([N+](=O)[O-])cc1,N,354.8

### C=CNC(C=C)c1ccccc1

ion formed,atom,deprotonation enthalpy (kcal/mol)
C=C[N-]C(C=C)c1ccccc1,N,363.6

### C=CNC(C=C)c1ccco1

ion formed,atom,deprotonation enthalpy (kcal/mol)
C=C[N-]C(C=C)c1ccco1,N,363.2